## Geometry and vibrations, computed (gas phase, Å, at the energy minimum)

### O=C(CNNc1ccn[nH]1)c1nc2ccncc2[nH]1, C11H11N7O

30
O=C(CNNc1ccn[nH]1)c1nc2ccncc2[nH]1
C -0.382 2.216 -0.609
H -2.326 -3.174 -0.303
C 0.327 -1.604 1.196
N 0.865 2.878 -0.666
C -2.263 1.133 -0.228
H 1.624 1.623 0.727
N -0.950 1.766 -1.752
C 0.120 -2.084 2.491
H 2.991 1.849 -1.845
H -1.091 1.999 1.470
N -0.108 -1.388 -0.956
N -1.820 -3.303 1.692
N 1.275 -0.741 0.689
C 1.664 0.218 -1.575
H -0.534 -1.357 -1.867
O 1.427 0.088 -2.759
C -1.627 -2.857 0.460
H -1.179 -3.325 3.648
H 0.768 -1.814 3.311
N 1.958 2.173 -0.059
H 0.820 3.784 -0.226
H 3.409 0.777 -0.486
C 2.594 1.275 -1.013
C -0.557 -2.007 0.182
C -0.963 -2.923 2.668
C -1.221 1.822 0.417
C 0.968 -0.643 -0.589
H -0.568 1.861 -2.677
N -2.093 1.096 -1.550
H -3.127 0.662 0.209

Frequencies (harmonic, cm-1): 38, 42, 59, 81, 96, 110, 130, 152, 243, 262, 289, 322, 350, 384, 431, 436, 474, 525, 546, 568, 587, 612, 626, 642, 654, 656, 682, 698, 763, 791, 797, 833, 835, 839, 891, 900, 914, 924, 930, 978, 981, 985, 1041, 1045, 1060, 1076, 1133, 1149, 1161, 1191, 1233, 1258, 1258, 1291, 1306, 1319, 1322, 1343, 1350, 1367, 1438, 1453, 1462, 1467, 1475, 1506, 1516, 1523, 1546, 1597, 1617, 1656, 1743, 3067, 3142, 3174, 3188, 3217, 3250, 3268, 3468, 3568, 3641, 3651
Zero-point energy: 145.2 kcal/mol
Entropy at 298.15 K (vibrations below 60 cm^-1 counted as 60): 517.6 J/(mol K)
Rotational constants (GHz): 0.684, 0.323, 0.289

### CSCNC(=O)c1cccc(Br)c1, C9H10BrNOS

23
CSCNC(=O)c1cccc(Br)c1
C -1.377 -1.905 2.795
H -0.296 0.778 -3.667
H 0.067 2.066 -2.499
N -0.233 0.224 -1.657
O -0.311 1.961 -0.198
Br -0.503 -0.092 4.796
H -0.104 -0.770 -1.723
C -1.623 -2.304 1.487
C -0.536 0.213 1.977
C -0.418 0.767 -0.420
H 2.410 0.813 -0.765
C 0.245 1.025 -2.757
C -0.771 -0.203 0.667
H -0.128 1.197 2.152
C -1.321 -1.460 0.424
H -1.607 -2.555 3.626
H -1.551 -1.777 -0.584
C -0.835 -0.645 3.022
H 3.798 1.324 -1.738
C 2.720 1.404 -1.623
H -2.059 -3.275 1.298
H 2.443 2.444 -1.471
S 1.991 0.767 -3.142

Frequencies (harmonic, cm-1): 22, 37, 68, 88, 113, 152, 174, 186, 199, 246, 303, 319, 365, 420, 422, 466, 531, 554, 656, 688, 699, 720, 753, 768, 813, 825, 925, 936, 943, 979, 996, 1014, 1032, 1065, 1095, 1117, 1169, 1190, 1256, 1286, 1301, 1330, 1342, 1366, 1448, 1464, 1474, 1487, 1505, 1545, 1617, 1640, 1736, 3051, 3080, 3142, 3150, 3154, 3187, 3202, 3217, 3218, 3634
Zero-point energy: 109.9 kcal/mol
Entropy at 298.15 K (vibrations below 60 cm^-1 counted as 60): 493.9 J/(mol K)
Rotational constants (GHz): 1.157, 0.196, 0.180

### C=C[C@@H](F)C[C@H](C=C)C(N)=O, C8H12FNO

23
C=C[C@@H](F)C[C@H](C=C)C(N)=O
H -0.827 0.832 1.235
H -1.376 -1.944 3.612
C -1.215 -1.187 1.731
C -0.340 0.633 -2.832
H -0.198 -1.277 -0.877
H 1.017 0.883 -1.207
H 0.378 0.316 -4.787
H 1.571 -1.085 1.084
C 0.614 0.462 -3.744
C 1.038 -0.166 1.307
C 1.692 0.858 1.856
O -2.094 -1.860 1.229
H -0.111 -0.770 3.423
H 1.659 0.462 -3.465
F -0.631 1.991 -0.937
C -0.057 0.789 -1.376
H -1.714 -0.409 -0.742
H 1.186 1.790 2.073
N -0.889 -1.276 3.045
C -0.418 -0.141 0.947
H 2.746 0.795 2.087
C -0.644 -0.336 -0.550
H -1.386 0.640 -3.113

Frequencies (harmonic, cm-1): 26, 42, 69, 76, 93, 134, 210, 234, 271, 280, 302, 346, 400, 421, 501, 536, 565, 614, 674, 695, 721, 830, 904, 925, 952, 953, 980, 1015, 1024, 1027, 1080, 1103, 1136, 1148, 1200, 1234, 1269, 1302, 1317, 1325, 1336, 1364, 1373, 1403, 1461, 1471, 1479, 1622, 1687, 1699, 1764, 3048, 3059, 3066, 3116, 3136, 3146, 3146, 3168, 3237, 3241, 3607, 3747
Zero-point energy: 119.1 kcal/mol
Entropy at 298.15 K (vibrations below 60 cm^-1 counted as 60): 466.8 J/(mol K)
Rotational constants (GHz): 1.701, 0.619, 0.524

### CN(C)CO[P@@](=O)(O)OP(=O)(O)O, C3H11NO7P2

24
CN(C)CO[P@@](=O)(O)OP(=O)(O)O
O 0.208 1.775 1.187
O 2.447 0.528 1.552
H -1.222 -0.248 -1.086
C -1.046 -0.917 1.668
O 3.199 2.153 -0.644
H -0.610 -2.657 -0.482
H -2.350 -2.998 -0.539
C -2.089 -0.362 -0.426
H -1.353 0.056 2.037
O 0.788 2.862 -1.297
H -1.430 -3.362 0.925
H 3.044 1.135 1.075
C -1.537 -2.659 0.101
O 1.307 0.502 -0.670
P 1.022 0.583 0.920
H -2.316 0.603 0.022
H 0.360 2.838 -0.417
N -1.861 -1.343 0.623
P 1.946 1.822 -1.321
H -1.001 -1.660 2.456
H -2.938 -0.679 -1.028
O 2.055 1.491 -2.844
H 2.965 1.320 -3.101
O 0.410 -0.782 1.288

Frequencies (harmonic, cm-1): 27, 40, 63, 102, 132, 146, 180, 219, 230, 245, 256, 272, 278, 318, 359, 395, 401, 426, 450, 465, 494, 516, 561, 585, 606, 645, 728, 782, 857, 910, 934, 971, 992, 1012, 1056, 1078, 1081, 1127, 1128, 1172, 1188, 1192, 1252, 1285, 1315, 1381, 1384, 1415, 1451, 1472, 1489, 1502, 1516, 1519, 1538, 3001, 3004, 3091, 3093, 3109, 3132, 3138, 3185, 3537, 3595, 3853
Zero-point energy: 112.8 kcal/mol
Entropy at 298.15 K (vibrations below 60 cm^-1 counted as 60): 506.4 J/(mol K)
Rotational constants (GHz): 1.121, 0.428, 0.375

### C=CCOC/C=C/c1ccco1, C10H12O2

24
C=CCOC/C=C/c1ccco1
C 0.396 0.043 -4.157
H -1.200 1.750 -0.108
C 0.176 -0.778 -3.008
C -0.703 -0.213 -0.668
C 1.441 -1.663 2.386
C -1.136 0.712 0.197
H 0.778 -0.256 -5.117
H 1.847 -1.469 1.401
O -0.411 1.316 -2.508
H -2.545 0.699 1.804
C -0.313 0.042 -2.034
H -0.621 -1.247 -0.352
H 1.576 -2.655 2.794
H 1.126 1.399 3.220
C 0.813 -0.708 3.069
H 1.065 0.782 1.562
H 0.402 -0.917 4.050
O -0.734 1.087 2.557
C 0.629 0.689 2.561
C 0.024 1.295 -3.795
H 0.007 2.236 -4.312
H -1.453 -0.695 1.765
C -1.521 0.385 1.603
H 0.356 -1.834 -2.910

Frequencies (harmonic, cm-1): 25, 39, 68, 91, 117, 122, 204, 281, 325, 347, 381, 421, 449, 540, 605, 659, 680, 749, 755, 807, 845, 880, 899, 919, 942, 948, 954, 975, 992, 1018, 1031, 1035, 1091, 1108, 1140, 1184, 1188, 1229, 1274, 1298, 1308, 1313, 1316, 1341, 1380, 1401, 1428, 1461, 1498, 1500, 1532, 1608, 1692, 1712, 3019, 3025, 3094, 3095, 3137, 3160, 3162, 3175, 3232, 3256, 3268, 3292
Zero-point energy: 124.4 kcal/mol
Entropy at 298.15 K (vibrations below 60 cm^-1 counted as 60): 454.8 J/(mol K)
Rotational constants (GHz): 1.961, 0.422, 0.378

### C=CCOC/C=C\c1ccco1, C10H12O2

24
C=CCOC/C=C\c1ccco1
C 1.951 1.221 -0.586
C 0.352 -0.742 -0.736
H 0.095 -0.758 0.326
C -0.720 2.834 1.117
H -0.475 -0.243 -1.256
O 0.509 -2.058 -1.237
H -0.274 -3.621 0.878
C 1.358 3.415 0.582
O -0.163 1.786 0.454
H -2.458 -3.109 1.852
C 1.114 2.151 0.130
C -2.225 -2.848 0.831
H -0.018 4.805 1.700
C -1.042 -3.132 0.289
H 2.281 3.954 0.468
H -0.485 -3.736 -1.681
H 2.932 1.608 -0.827
H -1.511 -2.293 -1.617
C 0.162 3.858 1.224
H -2.995 -2.351 0.255
C -0.680 -2.817 -1.130
H -1.734 2.697 1.442
H 2.385 -0.599 -1.509
C 1.643 -0.026 -0.970

Frequencies (harmonic, cm-1): 23, 33, 55, 93, 97, 155, 195, 218, 300, 325, 414, 455, 474, 595, 606, 639, 676, 737, 748, 754, 819, 879, 900, 927, 941, 948, 974, 975, 1011, 1026, 1032, 1036, 1057, 1106, 1152, 1180, 1187, 1219, 1242, 1260, 1302, 1307, 1314, 1380, 1387, 1426, 1434, 1462, 1495, 1506, 1534, 1604, 1693, 1704, 2987, 2996, 3044, 3088, 3141, 3160, 3177, 3194, 3235, 3258, 3269, 3292
Zero-point energy: 124.2 kcal/mol
Entropy at 298.15 K (vibrations below 60 cm^-1 counted as 60): 457.4 J/(mol K)
Rotational constants (GHz): 1.796, 0.449, 0.370